# Enthalpies of isomers (computed, gas phase, 298.15 K)

## C8H18 (±0.016 eV)

isomer: relative enthalpy (eV)
CCCCCC(C)C: 0.000
CCCC(C)CCC: 0.038
CCCCCCCC: 0.081

## C11H13N3O3S2 (±0.04 eV)

CS[C@H]1OCC[C@H](C(=O)c2nccc(NC=O)n2)S1: 0.000
COC(=O)c1nscc1[C@H](CCO)Nc1cnsc1: 0.354
CC(C)[C@]1(S)NC[C@H](OC(=O)c2coc(C#N)n2)S1: 0.522
O=Cc1cnn(C#CO[C@H](O)CC2CSCSC2)n1: 3.807

## C9H12O3 (±0.02 eV)

CC(=O)C/C=C/C(=O)CC(C)=O: 0.000
C=CCC(=O)/C=C/COC(C)=O: 0.387
C=CC/C=C/C(=O)CC(=O)OC: 0.485

## C17H13N5O (±0.014 eV)

N#Cc1nnc(/N=C/c2ccc(CCO)cc2)c2cccnc12: 0.000
N#Cc1nnc(/N=C\c2ccc(CCO)cc2)c2cccnc12: 0.248

## C10H16O2Si (±0.01 eV)

C#CCC(=O)/C=C/[C@H](O)[Si](C)(C)C: 0.000
C#CCC(=O)/C=C\[C@H](O)[Si](C)(C)C: 0.049

## C13H17NO2 (±0.011 eV)

CC(=O)O[C@H]1CCC[C@H](c2ccccc2)N1: 0.000
CC(=O)O[C@H]1CCC[C@@H](c2ccccc2)N1: 0.120